# Geometry and vibrations (computed, gas phase, Å, at the energy minimum)

## O=C(Cc1ccc(C(F)(F)F)cc1)/N=C/Br, C10H7BrF3NO

23
C10H7BrF3NO
O 0.042 3.653 0.973
C -0.503 2.894 0.216
C 0.165 2.247 -0.979
C 0.373 0.782 -0.688
C 1.403 0.385 0.165
C 1.574 -0.954 0.492
C 0.704 -1.905 -0.031
C 0.908 -3.358 0.280
F 1.665 -3.959 -0.649
F 1.521 -3.537 1.455
F -0.250 -4.024 0.327
C -0.328 -1.524 -0.880
C -0.492 -0.183 -1.203
N -1.868 2.541 0.343
C -2.193 1.705 1.219
Br -3.989 1.181 1.448
H -0.468 2.374 -1.855
H 1.114 2.754 -1.137
H 2.071 1.129 0.578
H 2.372 -1.256 1.153
H -1.002 -2.267 -1.280
H -1.299 0.118 -1.857
H -1.521 1.204 1.911

Vibrational wavenumbers, cm⁻¹: 7, 14, 26, 37, 55, 108, 135, 160, 176, 234, 257, 315, 321, 405, 407, 417, 449, 509, 565, 585, 605, 620, 645, 702, 748, 763, 793, 842, 849, 859, 888, 922, 967, 980, 995, 1039, 1091, 1111, 1138, 1181, 1207, 1209, 1223, 1250, 1306, 1319, 1337, 1352, 1358, 1450, 1478, 1559, 1630, 1667, 1682, 1784, 3078, 3124, 3142, 3184, 3186, 3211, 3214
Zero-point energy: 405.9 kJ/mol
Entropy at 298.15 K (vibrations below 60 cm^-1 counted as 60): 526.5 J/(mol K)
Rotational constants (GHz): 0.555, 0.201, 0.162

## O=C(Cc1ccc(C(F)(F)F)cc1)/N=C\Br, C10H7BrF3NO

23
C10H7BrF3NO
O -2.637 0.594 2.724
C -1.506 0.849 2.407
C -0.365 -0.148 2.416
C 0.104 -0.424 1.011
C -0.558 -1.371 0.232
C -0.182 -1.588 -1.087
C 0.860 -0.848 -1.635
C 1.302 -1.097 -3.045
F 2.344 -1.941 -3.094
F 0.332 -1.633 -3.790
F 1.693 0.032 -3.649
C 1.534 0.094 -0.866
C 1.155 0.302 0.453
N -1.105 2.163 2.072
C -1.342 2.710 0.973
Br -2.228 1.914 -0.514
H 0.447 0.265 3.013
H -0.738 -1.053 2.891
H -1.380 -1.931 0.656
H -0.701 -2.319 -1.689
H 2.344 0.663 -1.298
H 1.674 1.038 1.052
H -1.047 3.730 0.766

Vibrational wavenumbers, cm⁻¹: 7, 20, 28, 54, 65, 102, 118, 166, 223, 260, 309, 320, 392, 404, 416, 424, 441, 511, 579, 585, 605, 632, 645, 685, 721, 752, 784, 822, 843, 856, 870, 899, 963, 978, 992, 1039, 1091, 1110, 1138, 1179, 1207, 1208, 1224, 1242, 1313, 1322, 1338, 1351, 1359, 1451, 1477, 1560, 1631, 1668, 1706, 1785, 3070, 3138, 3183, 3186, 3188, 3208, 3215
Zero-point energy: 407.1 kJ/mol
Entropy at 298.15 K (vibrations below 60 cm^-1 counted as 60): 518.9 J/(mol K)
Rotational constants (GHz): 0.722, 0.243, 0.211